Computed enthalpies of homolysis of NC(=O)c1cnc(O)cn1 (gas phase, 298.15 K, ±0.02 eV)

| bond | radicals formed | enthalpy of homolysis (eV) |
| --- | --- | --- |
| C-N | amino radical ([NH2]) + O=[C]c1cnc(O)cn1 | 4.523 |
| C-C | N[C]=O + Oc1cn[c]cn1 | 4.404 |
| C-O | NC(=O)c1cn[c]cn1 + hydroxyl radical ([OH]) | 4.999 |
| N-H | [NH]C(=O)c1cnc(O)cn1 + hydrogen atom ([H]) | 5.061 |
| C-H | NC(=O)c1[c]nc(O)cn1 + hydrogen atom ([H]) | 4.814 |
| O-H | NC(=O)c1cnc([O])cn1 + hydrogen atom ([H]) | 4.204 |
| C-H | NC(=O)c1cnc(O)[c]n1 + hydrogen atom ([H]) | 4.718 |